Calculated positions (pm) and forces (nN, ±0.014), a distorted molecule. Atoms in the order of the SMILES, hydrogens last

# CC(=O)c1ccnc(S(C)(=O)=O)n1

Energy above the relaxed shape: 527 zJ

Positions:
C1 -87.7 22.7 -320.9
C2 -140.6 115.1 -210.4
O3 -228.8 192.5 -230.0
C4 -107.5 86.3 -78.5
C5 -142.4 161.1 20.3
C6 -96.1 134.9 148.7
N7 -2.0 40.0 182.7
C8 51.0 -21.5 69.3
S9 158.6 -150.2 76.0
C10 194.4 -165.3 259.4
O11 285.2 -112.3 15.7
O12 104.0 -275.0 47.2
N13 9.8 -7.2 -46.9
H14 28.6 44.4 -322.1
H15 -92.9 -87.7 -300.6
H16 -133.7 47.9 -421.8
H17 -228.5 238.0 20.5
H18 -124.2 183.5 243.0
H19 234.5 -46.7 286.4
H20 103.1 -167.2 312.6
H21 270.2 -239.4 282.6

Forces:
C1 3.714 1.035 -1.192
C2 -1.311 -5.468 -6.392
O3 -2.106 3.383 -1.000
C4 10.881 -6.162 3.086
C5 -6.599 6.021 6.354
C6 4.625 -3.686 4.896
N7 -1.265 2.019 -2.569
C8 -4.680 3.337 4.434
S9 10.848 -2.131 6.976
C10 1.906 8.458 -1.698
O11 -2.548 0.325 -0.183
O12 -3.347 -3.122 -2.635
N13 -6.272 3.407 -8.872
H14 -3.420 -0.825 -0.530
H15 -0.357 1.946 0.244
H16 0.974 -0.371 2.375
H17 2.658 -1.949 -1.126
H18 -0.875 0.457 -1.511
H19 -1.108 -5.576 -0.953
H20 -1.409 -1.065 0.856
H21 -0.308 -0.032 -0.561